## Reaction energies (calculated, gas phase, 298.15 K, machine-learned potential, ±3 kJ/mol)

reaction: type | heat of reaction (kJ/mol) | ΔG (kJ/mol)
- O=CC(Br)C(Br)C=Cc1ccc([N+](=O)[O-])cc1 = O=CC=CC=Cc1ccc([N+](=O)[O-])cc1 + bromine, BrBr: reverse of the addition of bromine to the C=C bond | 74.7 | 25.7
- Nc1ccc(C=CC=CC=O)cc1 + 2 water, O = O=CC=CC=Cc1ccc([N+](=O)[O-])cc1 + 3 hydrogen, [H][H]: reverse of the reduction of the nitro group with hydrogen | 464.0 | 450.6
- C=CC=CC=O + Cc1ccc([N+](=O)[O-])cc1 = O=CC=CC=Cc1ccc([N+](=O)[O-])cc1 + methane, C: reverse of the exchange of groups with methane | -29.1 | -17.1
- O=CC=CC=Cc1ccc([N+](=O)[O-])cc1Cl + hydrogen chloride, Cl = O=CC=CC=Cc1ccc([N+](=O)[O-])cc1 + chlorine, ClCl: reverse of the chlorination of the aromatic ring | 114.0 | 110.9
- O=CC=CC1CC=CCC1c1ccc([N+](=O)[O-])cc1 = O=CC=CC=Cc1ccc([N+](=O)[O-])cc1 + 1,3-butadiene, C=CC=C: reverse of the Diels-Alder reaction with 1,3-butadiene | 137.9 | 74.5
- O=CC=CC=Cc1ccc([N+](=O)[O-])cc1[N+](=O)[O-] + water, O = O=CC=CC=Cc1ccc([N+](=O)[O-])cc1 + nitric acid, O[N+](=O)[O-]: reverse of the nitration of the aromatic ring with nitric acid | 98.1 | 90.3
- O=[N+]([O-])c1ccc(C=CC=CCO)cc1 = O=CC=CC=Cc1ccc([N+](=O)[O-])cc1 + hydrogen, [H][H]: reverse of the hydrogenation of the C=O bond | 58.1 | 22.5
- O=CCC(Cl)C=Cc1ccc([N+](=O)[O-])cc1 = O=CC=CC=Cc1ccc([N+](=O)[O-])cc1 + hydrogen chloride, Cl: reverse of the addition of hydrogen chloride to the C=C bond | 27.0 | -18.4
- CC(O)N1CCOC(Cc2ccccc2)C1 = C=CN1CCOC(Cc2ccccc2)C1 + water, O: reverse of the addition of water to the C=C bond | 46.1 | -1.3
- C=CN1CCOC(Cc2ccccc2)C1Cl + hydrogen chloride, Cl = C=CN1CCOC(Cc2ccccc2)C1 + chlorine, ClCl: reverse of the chlorination of a saturated carbon | 142.0 | 138.1
- C=CN1CCOC(Cc2ccccc2Cl)C1 + hydrogen chloride, Cl = C=CN1CCOC(Cc2ccccc2)C1 + chlorine, ClCl: reverse of the chlorination of the aromatic ring | 125.0 | 121.2
- BrCCN1CCOC(Cc2ccccc2)C1 = C=CN1CCOC(Cc2ccccc2)C1 + hydrogen bromide, Br: reverse of the addition of hydrogen bromide to the C=C bond | 49.3 | 4.9
- CC(Br)N1CCOC(Cc2ccccc2)C1 = C=CN1CCOC(Cc2ccccc2)C1 + hydrogen bromide, Br: reverse of the addition of hydrogen bromide to the C=C bond | 82.7 | 36.9
- C=CN1CCOC(Cc2cccc([N+](=O)[O-])c2)C1 + water, O = C=CN1CCOC(Cc2ccccc2)C1 + nitric acid, O[N+](=O)[O-]: reverse of the nitration of the aromatic ring with nitric acid | 127.0 | 118.8
- C=CN1CCOC(C)C1 + toluene, Cc1ccccc1 = C=CN1CCOC(Cc2ccccc2)C1 + methane, C: reverse of the exchange of groups with methane | -12.6 | 0.5
- C=CN1CCOC(Cc2ccc(Cl)cc2)C1 + hydrogen chloride, Cl = C=CN1CCOC(Cc2ccccc2)C1 + chlorine, ClCl: reverse of the chlorination of the aromatic ring | 122.7 | 119.5
- S=CCc1occc1Cl + hydrogen chloride, Cl = S=CCc1ccco1 + chlorine, ClCl: reverse of the chlorination of the aromatic ring | 111.2 | 108.5
- S=CC(Cl)c1ccco1 + hydrogen chloride, Cl = S=CCc1ccco1 + chlorine, ClCl: reverse of the chlorination of a saturated carbon | 111.9 | 109.0
- O=[N+]([O-])c1ccc(CC=S)o1 + water, O = S=CCc1ccco1 + nitric acid, O[N+](=O)[O-]: reverse of the nitration of the aromatic ring with nitric acid | 105.9 | 99.3
- O=[N+]([O-])c1coc(CC=S)c1 + water, O = S=CCc1ccco1 + nitric acid, O[N+](=O)[O-]: reverse of the nitration of the aromatic ring with nitric acid | 111.7 | 105.4
- S=CCc1cc(Cl)co1 + hydrogen chloride, Cl = S=CCc1ccco1 + chlorine, ClCl: reverse of the chlorination of the aromatic ring | 108.1 | 105.7
- C=S + 2-ethylfuran, CCc1ccco1 = S=CCc1ccco1 + methane, C: reverse of the exchange of groups with methane | -29.2 | -24.4
- CC=S + 2-methylfuran, Cc1ccco1 = S=CCc1ccco1 + methane, C: reverse of the exchange of groups with methane | -3.5 | 4.6
- fluoromethane, CF + Cc1cocc1C=NO = ON=Cc1cocc1CF + methane, C: reverse of the exchange of groups with methane | -17.5 | -13.0
- ON=Cc1cocc1C(F)Cl + hydrogen chloride, Cl = ON=Cc1cocc1CF + chlorine, ClCl: reverse of the chlorination of a saturated carbon | 121.4 | 117.3
- O=[N+]([O-])c1occ(CF)c1C=NO + water, O = ON=Cc1cocc1CF + nitric acid, O[N+](=O)[O-]: reverse of the nitration of the aromatic ring with nitric acid | 102.0 | 95.7
- ON=Cc1coc(Cl)c1CF + hydrogen chloride, Cl = ON=Cc1cocc1CF + chlorine, ClCl: reverse of the chlorination of the aromatic ring | 106.1 | 104.9
- ONCc1cocc1CF = ON=Cc1cocc1CF + hydrogen, [H][H]: reverse of the hydrogenation of the C=N bond | 49.0 | 14.2
- O=[N+]([O-])c1occ(C=NO)c1CF + water, O = ON=Cc1cocc1CF + nitric acid, O[N+](=O)[O-]: reverse of the nitration of the aromatic ring with nitric acid | 96.1 | 90.2
- C=NO + Cc1cocc1CF = ON=Cc1cocc1CF + methane, C: reverse of the exchange of groups with methane | -36.0 | -26.2
- ON=Cc1c(CF)coc1Cl + hydrogen chloride, Cl = ON=Cc1cocc1CF + chlorine, ClCl: reverse of the chlorination of the aromatic ring | 111.9 | 110.0